Conformers (calculated, gas phase, atoms numbered as in the SMILES, hydrogens last, ±0.1 kcal/mol)

N#CCCC(=O)NCCCl:

| conformer | shape | ΔE (kcal/mol) |
| --- | --- | --- |
| 1 | C2-C3-C4-C5 180°; C3-C4-C5-O6 11°; C4-C5-N7-C8 -172°; C5-N7-C8-C9 78°; N7-C8-C9-Cl10 63° | 0.00 |
| 2 | C2-C3-C4-C5 -179°; C3-C4-C5-O6 1°; C4-C5-N7-C8 174°; C5-N7-C8-C9 -77°; N7-C8-C9-Cl10 -62° | 0.00 |
| 3 | C2-C3-C4-C5 -65°; C3-C4-C5-O6 -45°; C4-C5-N7-C8 -174°; C5-N7-C8-C9 105°; N7-C8-C9-Cl10 63° | 0.18 |
| 4 | C2-C3-C4-C5 -69°; C3-C4-C5-O6 -47°; C4-C5-N7-C8 176°; C5-N7-C8-C9 -80°; N7-C8-C9-Cl10 -63° | 0.23 |

19
N#CCCC(=O)NCCCl conformer 1, 0.00 kcal/mol
N -0.402 0.440 -4.902
C 0.101 0.443 -3.861
C 0.708 0.426 -2.532
C -0.267 -0.115 -1.492
C 0.378 -0.130 -0.120
O 1.437 0.430 0.110
N -0.305 -0.818 0.829
C 0.113 -0.772 2.212
C -0.308 0.503 2.913
Cl -2.090 0.634 2.965
H 1.019 1.433 -2.265
H 1.609 -0.184 -2.562
H -0.596 -1.119 -1.758
H -1.158 0.513 -1.450
H -1.245 -1.110 0.626
H -0.298 -1.636 2.728
H 1.200 -0.830 2.234
H 0.043 0.516 3.941
H 0.063 1.376 2.385

19
N#CCCC(=O)NCCCl conformer 2, 0.00 kcal/mol
N 0.285 -2.617 -4.171
C 0.636 -2.047 -3.228
C 1.047 -1.311 -2.034
C -0.126 -0.542 -1.436
C 0.316 0.232 -0.209
O 1.466 0.217 0.196
N -0.658 0.961 0.391
C -0.401 1.646 1.637
C -0.389 0.716 2.833
Cl -1.983 -0.068 3.038
H 1.853 -0.628 -2.294
H 1.452 -2.011 -1.305
H -0.928 -1.227 -1.159
H -0.539 0.152 -2.168
H -1.613 0.799 0.124
H 0.578 2.118 1.565
H -1.155 2.418 1.769
H 0.343 -0.073 2.702
H -0.184 1.264 3.748

19
N#CCCC(=O)NCCCl conformer 3, 0.18 kcal/mol
N -2.883 -0.453 1.261
C -1.930 -1.018 1.590
C -0.687 -1.685 1.981
C 0.525 -0.823 1.633
C 0.638 -0.681 0.127
O 0.511 -1.647 -0.605
N 0.905 0.569 -0.324
C 0.921 0.876 -1.736
C -0.308 1.649 -2.160
Cl -0.359 3.235 -1.331
H -0.721 -1.891 3.049
H -0.620 -2.630 1.446
H 0.464 0.146 2.126
H 1.427 -1.326 1.983
H 0.863 1.336 0.323
H 0.946 -0.075 -2.265
H 1.819 1.442 -1.981
H -0.294 1.852 -3.226
H -1.219 1.123 -1.890

19
N#CCCC(=O)NCCCl conformer 4, 0.23 kcal/mol
N -0.280 2.027 3.226
C 0.049 2.311 2.155
C 0.424 2.637 0.778
C -0.259 1.698 -0.216
C 0.311 0.300 -0.087
O 1.516 0.108 -0.048
N -0.590 -0.706 -0.012
C -0.158 -2.084 0.035
C 0.206 -2.630 -1.330
Cl -1.220 -2.637 -2.409
H 0.149 3.672 0.581
H 1.504 2.539 0.677
H -1.339 1.710 -0.077
H -0.042 2.043 -1.227
H -1.564 -0.502 -0.139
H -0.951 -2.680 0.481
H 0.725 -2.136 0.670
H 0.965 -2.014 -1.802
H 0.554 -3.656 -1.257

O=C(O)/C=C/[C@H](O)c1ccc([N+](=O)[O-])cc1:

| conformer | shape | ΔE (kcal/mol) |
| --- | --- | --- |
| 1 | O1-C2-O3-H17 0°; O1-C2-C4-C5 0°; C4-C5-C6-O7 2°; C5-C6-O7-H21 -178°; C5-C6-C8-C9 -109° | 0.00 |
| 2 | O1-C2-O3-H17 0°; O1-C2-C4-C5 -2°; C4-C5-C6-O7 -124°; C5-C6-O7-H21 55°; C5-C6-C8-C9 -69° | 0.41 |
| 3 | O1-C2-O3-H17 0°; O1-C2-C4-C5 179°; C4-C5-C6-O7 -122°; C5-C6-O7-H21 57°; C5-C6-C8-C9 111° | 0.53 |
| 4 | O1-C2-O3-H17 0°; O1-C2-C4-C5 179°; C4-C5-C6-O7 -122°; C5-C6-O7-H21 57°; C5-C6-C8-C9 119° | 0.55 |
| 5 | O1-C2-O3-H17 0°; O1-C2-C4-C5 -2°; C4-C5-C6-O7 135°; C5-C6-O7-H21 174°; C5-C6-C8-C9 -99° | 0.99 |